## Calculated enthalpies of isomers (gas phase, 298.15 K)

### C6H11ClO2 (±0.008 eV)

isomer                    relative enthalpy (eV)
CO[C@@H]1CCC[C@@H](Cl)O1  0.000
CO[C@@H]1CCC[C@H](Cl)O1   0.043

### C3H8N2O2 (±0.014 eV)

isomer            relative enthalpy (eV)
NC/C(CO)=N/O      0.000
CCCN[N+](=O)[O-]  1.316

### C12H16O (±0.01 eV)

isomer                       relative enthalpy (eV)
CC[C@@H]1CC[C@H]1Oc1ccccc1   0.000
CC[C@@H]1CC[C@@H]1Oc1ccccc1  0.031

### C9H10N2O2 (±0.02 eV)

isomer                     relative enthalpy (eV)
CC(=O)[C@@H]1NCc2cnccc2O1  0.000
CC(=O)Oc1ccc(C2CC2)nn1     1.065
CC(=O)c1ccnc(/C=N/O)c1C    1.234

### C11H16O2S (±0.03 eV)

isomer                           relative enthalpy (eV)
CS[C@@H](O)[C@H](O)Cc1ccc(C)cc1  0.000
CO[C@@](O)(CSC)Cc1ccccc1         0.231
O[C@H](C1CCC1)[C@@H](O)Cc1cccs1  1.044
CO[C@@](O)(Cc1cccs1)C1CCC1       1.187
CO[C@@](O)(CC1CCC1)c1cccs1       1.275

### C4H7BrN2O (±0.008 eV)

isomer                   relative enthalpy (eV)
CC(=O)N[C@@H]1C[N@@]1Br  0.000
CC(=O)N[C@@H]1C[N@]1Br   0.068